Enthalpies of homolysis, computed (gas phase, 298.15 K, from a machine-learned potential, ±0.5 kcal/mol):

**NC(=O)c1ncc(Cl)cn1**

bond	radicals formed	enthalpy of homolysis (kcal/mol)
N-H	[NH]C(=O)c1ncc(Cl)cn1 + hydrogen atom, [H]	115.6
C-H	NC(=O)c1n[c]c(Cl)cn1 + hydrogen atom, [H]	107.8
C-N	amino radical, [NH2] + O=[C]c1ncc(Cl)cn1	102.3
C-C	N[C]=O + Clc1cn[c]nc1	96.9
C-Cl	NC(=O)c1nc[c]cn1 + chlorine atom, [Cl]	96.8

**O=CCCC(=O)Cc1ccccc1**

bond	radicals formed	enthalpy of homolysis (kcal/mol)
C-H	O=CCCC(=O)Cc1cc[c]cc1 + hydrogen atom, [H]	112.9
C-H	O=CCCC(=O)Cc1[c]cccc1 + hydrogen atom, [H]	112.8
C-H	O=CCCC(=O)Cc1c[c]ccc1 + hydrogen atom, [H]	112.6
C-C	[CH2]C(=O)CCC=O + phenyl radical, [c]1ccccc1	97.5
C-H	O=CC[CH]C(=O)Cc1ccccc1 + hydrogen atom, [H]	93.6
C-H	O=C[CH]CC(=O)Cc1ccccc1 + hydrogen atom, [H]	92.3
C-H	O=[C]CCC(=O)Cc1ccccc1 + hydrogen atom, [H]	90.3
C-C	[CH2]CC=O + O=[C]Cc1ccccc1	86.0
C-C	formyl radical, [CH]=O + [CH2]CC(=O)Cc1ccccc1	85.2
C-H	O=CCCC(=O)[CH]c1ccccc1 + hydrogen atom, [H]	84.3
C-C	[CH2]C=O + [CH2]C(=O)Cc1ccccc1	79.1
C-C	O=[C]CCC=O + benzyl radical, [CH2]c1ccccc1	73.3